## Conformers (calculated, isolated molecules, atoms numbered as in the SMILES, hydrogens last, ±0.1 kcal/mol)

### O=C(Br)C(=O)B(O)O

conformer: shape | energy above the lowest (kcal/mol)
- 1: O1-C2-C4-O5 -180°; C2-C4-B6-O7 180°; C4-B6-O7-H9 0°; C4-B6-O8-H10 0°; hydrogen bond O8-H···O1 2.06 Å | 0.00
- 2: O1-C2-C4-O5 180°; C2-C4-B6-O7 180°; C4-B6-O7-H9 -180°; C4-B6-O8-H10 0°; hydrogen bond O8-H···O1 1.99 Å | 1.17
- 3: O1-C2-C4-O5 -178°; C2-C4-B6-O7 179°; C4-B6-O7-H9 0°; C4-B6-O8-H10 180°; hydrogen bond O7-H···O5 2.29 Å | 1.99

### O=C(Br)C(=O)CCO

- 1: O1-C2-C4-O5 176°; C2-C4-C6-C7 177°; C4-C6-C7-O8 64°; C6-C7-O8-H13 -71°; hydrogen bond O8-H···O5 2.28 Å | 0.00
- 2: O1-C2-C4-O5 -151°; C2-C4-C6-C7 51°; C4-C6-C7-O8 46°; C6-C7-O8-H13 -176° | 1.89
- 3: O1-C2-C4-O5 162°; C2-C4-C6-C7 70°; C4-C6-C7-O8 -97°; C6-C7-O8-H13 58°; hydrogen bond O8-H···O1 2.02 Å | 3.13
- 4: O1-C2-C4-O5 177°; C2-C4-C6-C7 81°; C4-C6-C7-O8 179°; C6-C7-O8-H13 73° | 3.14
- 5: O1-C2-C4-O5 176°; C2-C4-C6-C7 81°; C4-C6-C7-O8 -180°; C6-C7-O8-H13 180° | 3.15

### O=C(Br)C(=O)Cc1ccccc1

- 1: O1-C2-C4-O5 161°; C2-C4-C6-C7 -74°; C4-C6-C7-C8 104° | 0.00
- 2: O1-C2-C4-O5 179°; C2-C4-C6-C7 -180°; C4-C6-C7-C8 89° | 1.15
- 3: O1-C2-C4-O5 179°; C2-C4-C6-C7 175°; C4-C6-C7-C8 75° | 1.17
- 4: O1-C2-C4-O5 56°; C2-C4-C6-C7 46°; C4-C6-C7-C8 58° | 1.51

### O=C(Br)C(=O)OC(F)(F)F

- 1: O1-C2-C4-O5 -180°; C2-C4-O6-C7 -180°; C4-O6-C7-F8 -61° | 0.00
- 2: O1-C2-C4-O5 -116°; C2-C4-O6-C7 13°; C4-O6-C7-F8 159° | 4.85